# Calculated tautomers (gas phase, 298.15 K, ±1.5 kJ/mol)

{"tautomer_a": "CC(=O)ON=CC=O", "tautomer_b": "C=C(O)ON=CC=O", "delta_h_a_to_b_kj_per_mol": 93, "delta_g_a_to_b_kj_per_mol": 97}